# Computed dissociation curves (isolated molecules, molecules kept rigid in the shapes that they have in contact, zero with the same shapes far apart, ±0.1 kcal/mol)

## OC(O)C[SiH3] and ethane, CC, H···C

distance (Å)	energy (kcal/mol)
2.22	-0.9
2.42	-2.1
2.62	-2.4
2.82	-2.3
3.02	-2.0
3.32	-1.5
3.62	-1.0
4.12	-0.6
4.62	-0.3
5.62	-0.1
6.62	-0.1
8.62	0.0

## C[SiH2]C=O and acetonitrile, CC#N, Si···N

distance (Å)	energy (kcal/mol)
3.06	-3.0
3.26	-5.3
3.46	-5.8
3.66	-5.6
3.86	-4.9
4.16	-3.9
4.46	-3.1
4.96	-2.0
5.46	-1.4
6.46	-0.7
7.46	-0.4
9.46	-0.2

## C[C@@H](F)C1CC1 and aniline, Nc1ccccc1, C···N

distance (Å)	energy (kcal/mol)
3.11	-2.5
3.31	-5.1
3.51	-5.7
3.71	-5.4
3.91	-4.7
4.21	-3.6
4.51	-2.7
5.01	-1.7
5.51	-1.1
6.51	-0.5
7.51	-0.3
9.51	-0.1

## C[SiH2]F and bromomethane, CBr, Si···Br

distance (Å)	energy (kcal/mol)
3.58	-1.3
3.78	-2.8
3.98	-3.1
4.18	-2.9
4.38	-2.5
4.68	-2.0
4.98	-1.5
5.48	-0.9
5.98	-0.6
6.98	-0.3
7.98	-0.1
9.98	-0.1

## Cl[C@@H]1C=COC1 and chlorobenzene, Clc1ccccc1, Cl···C

distance (Å)	energy (kcal/mol)
3.13	-2.3
3.33	-4.3
3.53	-4.8
3.73	-4.5
3.93	-4.0
4.23	-3.1
4.53	-2.3
5.03	-1.4
5.53	-0.9
6.53	-0.4
7.53	-0.2
9.53	-0.1

## O=C1CC[C@@H]1Cl and pyridine, c1ccncc1, Cl···N

distance (Å)	energy (kcal/mol)
3.11	-5.0
3.31	-6.0
3.51	-6.3
3.71	-6.1
3.91	-5.7
4.21	-4.9
4.51	-4.1
5.01	-2.9
5.51	-2.0
6.51	-1.0
7.51	-0.5
9.51	-0.2